## Bond strengths, computed (gas phase, 298.15 K, some bonds left out, ±3 kJ/mol)

### O=C(CC(F)(F)F)OO[N+](=O)[O-]

bond,radicals formed,bond dissociation enthalpy (kJ/mol)
N-O,[O]OC(=O)CC(F)(F)F + O=[N+][O-],118.1
O-O,[O]C(=O)CC(F)(F)F + [O][N+](=O)[O-],126.9
C-C,[CH2]C(=O)OO[N+](=O)[O-] + F[C](F)F,383.9
C-H,O=C([CH]C(F)(F)F)OO[N+](=O)[O-] + [H],421.1
C-F,O=C(C[C](F)F)OO[N+](=O)[O-] + [F],529.1

### CC(C)c1ccc2ccc(S(C)(=O)=O)cc2n1

bond,radicals formed,bond dissociation enthalpy (kJ/mol)
C-S,CC(C)c1ccc2ccc([S](=O)=O)cc2n1 + [CH3],300.2
C-C,[CH3] + C[CH]c1ccc2ccc(S(C)(=O)=O)cc2n1,319.1
C-S,CC(C)c1ccc2cc[c]cc2n1 + C[S](=O)=O,345.7
C-H,C[C](C)c1ccc2ccc(S(C)(=O)=O)cc2n1 + [H],358.3
C-C,C[CH]C + CS(=O)(=O)c1ccc2cc[c]nc2c1,408.9
C-H,[CH2]C(C)c1ccc2ccc(S(C)(=O)=O)cc2n1 + [H],426.2
C-H,[CH2]S(=O)(=O)c1ccc2ccc(C(C)C)nc2c1 + [H],436.2
C-H,CC(C)c1c[c]c2ccc(S(C)(=O)=O)cc2n1 + [H],470.7
C-H,CC(C)c1[c]cc2ccc(S(C)(=O)=O)cc2n1 + [H],471.5
C-H,CC(C)c1ccc2[c]cc(S(C)(=O)=O)cc2n1 + [H],473.2
C-H,CC(C)c1ccc2c[c]c(S(C)(=O)=O)cc2n1 + [H],480.3
C-H,CC(C)c1ccc2ccc(S(C)(=O)=O)[c]c2n1 + [H],487.2

### SC1(C=Cc2ccccc2)CCCC(Cl)CC1

bond,radicals formed,bond dissociation enthalpy (kJ/mol)
C-S,[SH] + ClC1CCC[C](C=Cc2ccccc2)CC1,221.1
C-Cl,SC1(C=Cc2ccccc2)CC[CH]CCC1 + [Cl],355.0
C-C,S[C]1CCCC(Cl)CC1 + [CH]=Cc1ccccc1,386.1
C-H,SC1(C=Cc2ccccc2)[CH]CC(Cl)CCC1 + [H],395.6
C-H,SC1(C=Cc2ccccc2)CCC[C](Cl)CC1 + [H],400.7
C-H,SC1(C=Cc2ccccc2)[CH]CCC(Cl)CC1 + [H],402.0
C-H,SC1(C=Cc2ccccc2)CC[CH]C(Cl)CC1 + [H],403.9
C-H,SC1(C=Cc2ccccc2)C[CH]CC(Cl)CC1 + [H],406.5
C-H,SC1(C=Cc2ccccc2)C[CH]C(Cl)CCC1 + [H],410.8
C-H,SC1(C=[C]c2ccccc2)CCCC(Cl)CC1 + [H],429.8
C-H,SC1([C]=Cc2ccccc2)CCCC(Cl)CC1 + [H],453.8
C-H,SC1(C=Cc2[c]cccc2)CCCC(Cl)CC1 + [H],468.5
C-H,SC1(C=Cc2c[c]ccc2)CCCC(Cl)CC1 + [H],470.6
C-H,SC1(C=Cc2cc[c]cc2)CCCC(Cl)CC1 + [H],472.7
C-C,[CH]=CC1(S)CCCC(Cl)CC1 + [c]1ccccc1,486.3

### Nc1nc(=O)[nH]cc1-c1ccc([N+](=O)[O-])cc1

bond,radicals formed,bond dissociation enthalpy (kJ/mol)
C-N,Nc1nc(=O)[nH]cc1-c1cc[c]cc1 + O=[N+][O-],305.4
N-H,NC1=NC(=O)[N]C=C1c1ccc([N+](=O)[O-])cc1 + [H],421.6
C-N,[NH2] + O=c1n[c]c(-c2ccc([N+](=O)[O-])cc2)c[nH]1,444.5
N-H,[NH]c1nc(=O)[nH]cc1-c1ccc([N+](=O)[O-])cc1 + [H],446.3
C-H,Nc1nc(=O)[nH][c]c1-c1ccc([N+](=O)[O-])cc1 + [H],470.4
C-H,Nc1nc(=O)[nH]cc1-c1[c]cc([N+](=O)[O-])cc1 + [H],472.7
C-H,Nc1nc(=O)[nH]cc1-c1c[c]c([N+](=O)[O-])cc1 + [H],483.6
C-C,Nc1[c]c[nH]c(=O)n1 + O=[N+]([O-])c1cc[c]cc1,505.9

### C#CCC(=O)Nc1cccc(C#N)c1

bond,radicals formed,bond dissociation enthalpy (kJ/mol)
C-C,C#C[CH2] + N#Cc1cccc(N[C]=O)c1,325.7
C-H,C#C[CH]C(=O)Nc1cccc(C#N)c1 + [H],361.3
C-N,C#CC[C]=O + N#Cc1cccc([NH])c1,367.9
N-H,C#CCC(=O)[N]c1cccc(C#N)c1 + [H],420.5
C-H,C#CCC(=O)Nc1c[c]cc(C#N)c1 + [H],474.3
C-N,C#CCC([NH])=O + N#Cc1c[c]ccc1,474.8
C-H,C#CCC(=O)Nc1[c]ccc(C#N)c1 + [H],475.5
C-H,C#CCC(=O)Nc1[c]c(C#N)ccc1 + [H],481.4
C-H,C#CCC(=O)Nc1cc[c]c(C#N)c1 + [H],482.3
C-C,[C]#C + [CH2]C(=O)Nc1cccc(C#N)c1,509.9
C-C,C#CCC(=O)Nc1c[c]ccc1 + [C]#N,558.4
C-H,[C]#CCC(=O)Nc1cccc(C#N)c1 + [H],560.0

### O=C(Nc1c[nH]cn1)N(C1CCCOC1)C(F)(F)F

bond,radicals formed,bond dissociation enthalpy (kJ/mol)
C-N,O=[C]N(C1CCCOC1)C(F)(F)F + [NH]c1c[nH]cn1,328.7
C-N,O=C([N]C(F)(F)F)Nc1c[nH]cn1 + [CH]1CCCOC1,354.7
C-N,O=[C]Nc1c[nH]cn1 + FC(F)(F)[N]C1CCCOC1,362.1
C-N,O=C([N]C1CCCOC1)Nc1c[nH]cn1 + F[C](F)F,372.6
N-H,O=C(NC1=C[N]C=N1)N(C1CCCOC1)C(F)(F)F + [H],375.9
N-H,O=C([N]c1c[nH]cn1)N(C1CCCOC1)C(F)(F)F + [H],389.5
C-H,O=C(Nc1c[nH]cn1)N([C]1CCCOC1)C(F)(F)F + [H],402.9
C-H,O=C(Nc1c[nH]cn1)N(C1[CH]OCCC1)C(F)(F)F + [H],403.5
C-H,O=C(Nc1c[nH]cn1)N(C1CC[CH]OC1)C(F)(F)F + [H],404.4
C-H,O=C(Nc1c[nH]cn1)N(C1[CH]CCOC1)C(F)(F)F + [H],414.8
C-H,O=C(Nc1c[nH]cn1)N(C1C[CH]COC1)C(F)(F)F + [H],420.5
C-N,[NH]C(=O)N(C1CCCOC1)C(F)(F)F + [c]1c[nH]cn1,485.0
C-H,O=C(Nc1c[nH][c]n1)N(C1CCCOC1)C(F)(F)F + [H],492.9
C-F,O=C(Nc1c[nH]cn1)N([C](F)F)C1CCCOC1 + [F],511.9
C-H,O=C(Nc1[c][nH]cn1)N(C1CCCOC1)C(F)(F)F + [H],513.1

### CC(C)(C)C1CC(=O)N(C2CC2)C1

bond,radicals formed,bond dissociation enthalpy (kJ/mol)
C-C,C[C](C)C + O=C1C[CH]CN1C1CC1,352.2
C-C,[CH3] + C[C](C)C1CC(=O)N(C2CC2)C1,363.1
C-H,CC(C)(C)C1[CH]N(C2CC2)C(=O)C1 + [H],384.9
C-H,CC(C)(C)C1[CH]C(=O)N(C2CC2)C1 + [H],395.6
C-H,CC(C)(C)[C]1CC(=O)N(C2CC2)C1 + [H],401.5
C-H,CC(C)(C)C1CC(=O)N([C]2CC2)C1 + [H],423.2
C-H,[CH2]C(C)(C)C1CC(=O)N(C2CC2)C1 + [H],425.4
C-N,CC(C)(C)C1C[N]C(=O)C1 + [CH]1CC1,430.0
C-H,CC(C)(C)C1CC(=O)N(C2[CH]C2)C1 + [H],458.3

### CN(C)C1CCCC(C#N)O1

bond,radicals formed,bond dissociation enthalpy (kJ/mol)
C-N,[CH3] + C[N]C1CCCC(C#N)O1,340.1
C-N,C[N]C + N#CC1CCC[CH]O1,347.3
C-H,CN(C)C1CCC[C](C#N)O1 + [H],366.6
C-H,[CH2]N(C)C1CCCC(C#N)O1 + [H],392.3
C-H,CN(C)[C]1CCCC(C#N)O1 + [H],392.6
C-H,CN(C)C1C[CH]CC(C#N)O1 + [H],416.8
C-H,CN(C)C1[CH]CCC(C#N)O1 + [H],417.9
C-H,CN(C)C1CC[CH]C(C#N)O1 + [H],423.4
C-C,CN(C)C1CCC[CH]O1 + [C]#N,481.4